# Conformers (calculated, isolated molecules, atoms numbered as in the SMILES, hydrogens last, from a machine-learned potential, ±0.004 eV)

## C=C/C=C(/C(=C)C)C(=O)[SiH3]

conformer  shape                                                   energy above the lowest (eV)
1          C1-C2-C3-C4 179°; C3-C4-C5-C6 -164°; C3-C4-C8-O9 53°    0.000
2          C1-C2-C3-C4 -38°; C3-C4-C5-C6 -179°; C3-C4-C8-O9 131°   0.087
3          C1-C2-C3-C4 -179°; C3-C4-C5-C6 62°; C3-C4-C8-O9 36°     0.096
4          C1-C2-C3-C4 180°; C3-C4-C5-C6 -48°; C3-C4-C8-O9 -34°    0.097
5          C1-C2-C3-C4 -179°; C3-C4-C5-C6 -48°; C3-C4-C8-O9 -108°  0.169

## O=C1OC[C@@H](Cc2ccccc2)[C@@H]1C(F)F

conformer  shape                                                    energy above the lowest (eV)
1          C4-C5-C6-C7 65°; C5-C6-C7-C8 -91°; C5-C13-C14-F15 -49°   0.000
2          C4-C5-C6-C7 -61°; C5-C6-C7-C8 104°; C5-C13-C14-F15 -49°  0.004
3          C4-C5-C6-C7 176°; C5-C6-C7-C8 68°; C5-C13-C14-F15 65°    0.022
4          C4-C5-C6-C7 63°; C5-C6-C7-C8 94°; C5-C13-C14-F15 -51°    0.072